# Geometry and vibrations, computed (isolated molecules, Å, at the energy minimum)

## C=C(C)[C@H]1CCC=C[C@@H]1CO, C10H16O

Harmonic vibrations (cm^-1): 42, 63, 125, 144, 178, 191, 241, 277, 298, 331, 352, 417, 469, 480, 514, 543, 636, 706, 726, 740, 833, 862, 902, 911, 921, 950, 987, 992, 1008, 1024, 1048, 1066, 1071, 1101, 1114, 1129, 1193, 1200, 1229, 1252, 1290, 1312, 1321, 1325, 1364, 1376, 1384, 1396, 1418, 1423, 1435, 1458, 1484, 1490, 1499, 1503, 1515, 1698, 1700, 2998, 3010, 3019, 3024, 3032, 3043, 3066, 3080, 3092, 3110, 3126, 3130, 3138, 3166, 3228, 3806
Zero-point energy: 632.4 kJ/mol
Entropy at 298.15 K (vibrations below 60 cm^-1 counted as 60): 436.8 J/(mol K)
Rotational constants (GHz): 1.347, 1.001, 0.707

27
C10H16O
H -2.1831 -0.6286 1.1869
C -1.7462 -1.4808 -1.5713
H 2.9680 0.7938 2.0487
H -0.8234 1.3688 0.6881
C 0.0651 -0.3029 -0.3659
H -1.6708 1.7309 -1.3458
H -2.3221 0.7819 -2.6837
C 2.5115 0.1467 -0.0303
C -1.0823 -0.3445 -1.3443
C 2.1578 0.5814 1.3614
H 0.0975 -1.4591 2.5907
C -1.4488 0.9289 -2.0522
H -1.6072 0.2024 2.6391
O -0.7565 -1.6335 2.1857
C -1.2970 -0.3892 1.7712
H -2.5727 -1.5190 -2.2685
C 1.3258 0.3185 -0.9700
H -0.6286 1.2783 -2.6804
H 0.3010 -1.3341 -0.0888
H 2.8374 -0.8979 -0.0203
C -0.3153 0.4282 0.9328
C 0.8968 0.7460 1.7678
H 1.5364 -0.1380 -1.9386
H 1.1621 1.3860 -1.1415
H 3.3648 0.7274 -0.3857
H 0.7080 1.1044 2.7754
H -1.4780 -2.3958 -1.0605

## C=C(C)[C@H]1CCC=C[C@H]1COC, C11H18O

Harmonic vibrations (cm^-1): 51, 70, 107, 118, 149, 176, 179, 218, 239, 271, 279, 349, 367, 414, 452, 495, 523, 529, 606, 699, 724, 746, 846, 882, 901, 908, 949, 959, 993, 998, 1003, 1018, 1039, 1046, 1071, 1088, 1118, 1138, 1168, 1180, 1190, 1215, 1228, 1251, 1276, 1282, 1301, 1334, 1345, 1358, 1378, 1408, 1418, 1424, 1427, 1449, 1479, 1484, 1489, 1499, 1500, 1506, 1508, 1520, 1698, 1706, 2974, 2987, 2992, 3010, 3015, 3031, 3034, 3038, 3047, 3064, 3089, 3101, 3127, 3137, 3145, 3146, 3169, 3232
Zero-point energy: 706.3 kJ/mol
Entropy at 298.15 K (vibrations below 60 cm^-1 counted as 60): 463.3 J/(mol K)
Rotational constants (GHz): 1.239, 0.751, 0.573

30
C11H18O
H -0.4345 -2.3299 -1.2747
C 0.4503 2.8671 -0.7731
C -1.3323 -1.7648 -1.5229
H -3.2101 -1.0734 0.2729
H -0.5097 -1.9613 2.7408
H 1.2012 -2.4135 2.9233
H -0.5844 1.8191 0.7884
H 1.3789 -0.8686 -0.9893
C 1.8400 2.3271 -0.6198
H 3.1256 0.7106 -0.2938
H 1.9517 -0.5290 1.5537
H 0.2741 3.1248 -1.8224
H 0.2509 -0.0497 1.6606
C -0.5942 1.8629 -0.3038
H 2.6637 3.0286 -0.6763
H -0.1802 0.6040 -1.9636
C -1.4214 -0.5220 -0.6865
H -2.1950 -2.4078 -1.3607
C 2.0985 1.0338 -0.4209
C 0.3251 -2.4910 2.2714
C 1.0492 -0.0422 -0.3534
H -1.2850 -1.5097 -2.5836
H -2.5200 0.5645 0.7656
H 0.3562 3.8003 -0.2145
C 0.9760 -0.6128 1.0589
O 0.5948 -1.9703 0.9925
H 0.0627 -3.5380 2.1496
C -0.3086 0.4794 -0.8806
C -2.4330 -0.3287 0.1637
H -1.5904 2.1904 -0.6013

## C=C(C)[C@H]1CCC=C[C@@H]1NC(C)=O, C11H17NO

Harmonic vibrations (cm^-1): 37, 54, 64, 83, 98, 142, 172, 197, 204, 257, 290, 327, 354, 419, 456, 468, 492, 525, 552, 560, 616, 640, 698, 730, 735, 835, 886, 910, 928, 932, 958, 992, 1005, 1010, 1028, 1053, 1058, 1073, 1078, 1101, 1110, 1145, 1199, 1221, 1250, 1270, 1293, 1314, 1324, 1340, 1377, 1378, 1387, 1404, 1420, 1424, 1455, 1479, 1484, 1493, 1496, 1500, 1506, 1547, 1696, 1701, 1744, 3000, 3017, 3033, 3036, 3055, 3065, 3068, 3088, 3104, 3126, 3135, 3136, 3155, 3155, 3176, 3224, 3634
Zero-point energy: 688.9 kJ/mol
Entropy at 298.15 K (vibrations below 60 cm^-1 counted as 60): 488.8 J/(mol K)
Rotational constants (GHz): 1.098, 0.639, 0.482

30
C11H17NO
C -1.8587 1.2312 -0.3991
H 1.1997 -1.4932 -1.1505
C -0.4976 0.7943 2.3530
H -2.7137 0.5772 -2.2720
H 0.9471 1.2065 -0.0234
H -0.5643 0.4187 3.3718
H -2.8133 1.0610 0.1004
H -1.1638 1.6533 2.2615
C -0.7496 1.3192 -2.6361
C -1.1371 -1.5275 1.7663
C -0.8990 0.0797 -0.0907
H -0.7393 1.6332 -3.6727
H 2.9057 -2.7343 -0.4527
C -0.8599 -0.2817 1.3713
C 0.4889 0.4360 -0.6470
H 0.5239 1.1372 2.1853
C 2.3152 -0.8275 0.4196
C 0.3904 0.9212 -2.0681
H 1.3144 0.9305 -2.6337
H -1.1184 -1.8023 2.8122
N 1.3961 -0.6935 -0.5744
H -1.4455 2.1614 -0.0014
C -2.0578 1.3720 -1.9032
H -1.2463 -0.8012 -0.6438
C 3.0386 -2.1508 0.4560
H 2.6598 -2.7216 1.3021
H -1.3932 -2.2991 1.0520
H 4.0962 -1.9655 0.6209
H -2.5647 2.3112 -2.1326
O 2.5463 0.0546 1.2290

## C=C(C)[C@H]1CCC=C[C@H]1[N+](=O)[O-], C9H13NO2

Harmonic vibrations (cm^-1): 56, 64, 89, 130, 163, 187, 228, 255, 316, 335, 388, 422, 456, 494, 534, 583, 651, 706, 734, 764, 789, 847, 894, 901, 927, 935, 978, 990, 1002, 1028, 1034, 1072, 1075, 1094, 1131, 1181, 1218, 1261, 1278, 1306, 1338, 1342, 1354, 1381, 1394, 1414, 1420, 1432, 1454, 1481, 1492, 1500, 1506, 1610, 1704, 1709, 2996, 3017, 3030, 3060, 3075, 3093, 3112, 3117, 3130, 3156, 3163, 3185, 3244
Zero-point energy: 552.7 kJ/mol
Entropy at 298.15 K (vibrations below 60 cm^-1 counted as 60): 441.9 J/(mol K)
Rotational constants (GHz): 1.267, 0.901, 0.695

25
C9H13NO2
H 0.4920 -2.1834 1.5115
H 0.1928 -3.0214 -2.0507
C -0.4543 -0.1937 -0.1215
H -1.3930 -0.0097 -0.6595
H 0.7406 -3.4473 0.1914
C -0.6025 2.5075 0.7752
N 1.9401 0.4610 -0.3877
O 2.6128 0.0228 -1.3097
O 2.3217 0.5807 0.7645
C 0.4252 -2.4508 0.4674
C -0.0838 -1.9789 -1.9107
C -1.3313 1.4519 1.5485
C -0.7109 0.0742 1.3567
H -1.0924 -1.8329 -2.3021
H 0.7624 3.0449 -0.7275
C -0.0148 -1.5986 -0.4598
H 0.5948 -1.3700 -2.5097
H -2.3803 1.4426 1.2353
H -1.3354 1.7198 2.6059
H 0.2280 0.0208 1.9075
H 0.4880 0.8188 -1.7935
C 0.5111 0.8543 -0.7074
H -1.3736 -0.6960 1.7508
C 0.2459 2.2420 -0.2175
H -0.7831 3.5414 1.0427